Geometry and vibrations, computed (gas phase, Å, at the energy minimum)

**CC(=O)c1cnc(CN)nc1, C7H9N3O**

Vibrational wavenumbers, cm⁻¹: 24, 55, 83, 154, 164, 223, 235, 287, 343, 398, 405, 457, 523, 591, 603, 653, 700, 769, 838, 913, 928, 969, 973, 1011, 1050, 1051, 1116, 1138, 1174, 1217, 1273, 1301, 1313, 1376, 1392, 1401, 1417, 1473, 1477, 1487, 1488, 1594, 1636, 1679, 1752, 3041, 3046, 3117, 3120, 3170, 3177, 3196, 3505, 3585
Zero-point energy: 100.2 kcal/mol
Entropy at 298.15 K (vibrations below 60 cm^-1 counted as 60): 426.4 J/(mol K)
Rotational constants (GHz): 3.325, 0.585, 0.506

20
C7H9N3O
H -1.2086 3.0183 -1.6988
H -0.8723 -3.3915 -0.2342
H 0.4076 2.8455 -2.3712
H 0.4192 -3.0505 2.3651
H -0.0135 4.3136 -1.4607
C 0.0093 -1.5237 0.2271
H -1.1669 -3.2087 2.1025
C -0.0725 -3.0214 0.4030
N -0.4110 -1.0288 -0.9407
C 0.3111 2.6062 -0.2424
H -0.6583 0.6868 -2.0417
O 0.7701 3.2670 0.6661
H 0.8563 -3.4427 0.0106
C 0.6123 0.4973 1.0659
C -0.1556 3.2403 -1.5255
N 0.5234 -0.8162 1.2420
C -0.3128 0.2916 -1.0945
N -0.2591 -3.4958 1.7605
H 1.0255 1.0869 1.8733
C 0.1960 1.1257 -0.1067

**O=Cc1ccc2c(S)c[nH]c2c1, C9H7NOS**

Vibrational wavenumbers, cm⁻¹: 68, 141, 151, 172, 197, 202, 269, 326, 397, 434, 435, 461, 480, 602, 606, 620, 656, 768, 774, 829, 835, 838, 900, 960, 971, 973, 1019, 1023, 1111, 1146, 1158, 1237, 1257, 1307, 1337, 1383, 1414, 1437, 1482, 1540, 1553, 1614, 1665, 1748, 2676, 2932, 3176, 3196, 3201, 3264, 3685
Zero-point energy: 86.7 kcal/mol
Entropy at 298.15 K (vibrations below 60 cm^-1 counted as 60): 416.7 J/(mol K)
Rotational constants (GHz): 2.240, 0.460, 0.382

19
C9H7NOS
C 0.8525 -0.1333 0.3852
C -0.3429 -0.8413 0.1182
H -2.3997 2.9363 -1.3653
H -0.8040 -2.8931 0.3909
O -3.6150 1.3353 -1.4595
C 1.1535 -2.2994 0.9249
C -1.3869 1.1417 -0.6439
C -2.5531 1.8554 -1.1962
N -0.1283 -2.1564 0.4634
C -1.4726 -0.2231 -0.3976
H -2.3926 -0.7502 -0.6110
C -0.2076 1.8643 -0.3781
C 1.7945 -1.0880 0.8922
S 3.4225 -0.7818 1.4651
H 4.0112 -0.6752 0.2663
C 0.9145 1.2419 0.1341
H 1.8196 1.7941 0.3441
H 1.5278 -3.2546 1.2498
H -0.1933 2.9272 -0.5825

**C[C@H]1C[C@H]2CSCC[C@@H]2CS1, C9H16S2**

Vibrational wavenumbers, cm⁻¹: 81, 99, 180, 197, 215, 232, 275, 293, 309, 335, 355, 401, 436, 461, 492, 582, 667, 695, 764, 779, 789, 834, 878, 910, 924, 944, 1003, 1021, 1045, 1068, 1078, 1089, 1109, 1132, 1141, 1160, 1168, 1193, 1232, 1262, 1271, 1274, 1300, 1311, 1328, 1337, 1353, 1356, 1386, 1392, 1405, 1414, 1464, 1466, 1474, 1479, 1485, 1499, 1506, 2996, 3003, 3006, 3016, 3021, 3026, 3028, 3035, 3036, 3055, 3067, 3092, 3093, 3106, 3112, 3121
Zero-point energy: 148.9 kcal/mol
Entropy at 298.15 K (vibrations below 60 cm^-1 counted as 60): 427.8 J/(mol K)
Rotational constants (GHz): 1.750, 0.506, 0.410

27
C9H16S2
S -0.2477 -2.9927 -1.4270
H 1.2109 2.7286 3.1871
C 0.2957 1.5774 -0.9975
C 0.6792 1.7846 3.0777
H 0.4972 -0.7826 2.2213
C 0.7882 1.2553 1.6578
H 1.8431 1.1369 1.3932
C 0.0797 -0.0800 1.4920
H -0.1285 2.2064 -1.7808
H 0.8164 -0.5272 -2.6311
H -2.0108 -1.6458 -2.3245
C -0.4589 -2.0668 0.1053
C -0.2427 -0.4052 -2.3895
H -1.5271 -1.9596 0.3128
H -0.8332 -2.1414 -3.5391
C 0.2081 -0.6949 0.0974
H 1.3632 1.4662 -1.2054
H -0.0310 -2.6894 0.8915
C -0.3758 0.2088 -0.9945
S 0.0887 2.4967 0.5391
H -1.4411 0.3544 -0.7768
H 1.2729 -0.8395 -0.1229
C -0.9430 -1.7464 -2.5301
H -0.3651 1.9463 3.3453
H 1.1044 1.0658 3.7784
H -0.9782 0.0520 1.7395
H -0.6646 0.2923 -3.1191

**C[C@H]1C[C@@H]2CSCC[C@H]2CS1, C9H16S2**

Vibrational wavenumbers, cm⁻¹: 83, 97, 184, 196, 230, 246, 287, 292, 322, 352, 358, 405, 416, 471, 516, 607, 664, 695, 761, 773, 788, 829, 878, 908, 915, 943, 991, 1020, 1028, 1054, 1072, 1085, 1109, 1125, 1147, 1154, 1166, 1217, 1229, 1257, 1267, 1275, 1304, 1320, 1330, 1338, 1345, 1355, 1384, 1394, 1406, 1414, 1464, 1468, 1474, 1480, 1486, 1501, 1507, 2998, 3010, 3016, 3019, 3028, 3034, 3037, 3038, 3056, 3065, 3067, 3093, 3094, 3106, 3109, 3130
Zero-point energy: 149.1 kcal/mol
Entropy at 298.15 K (vibrations below 60 cm^-1 counted as 60): 425.1 J/(mol K)
Rotational constants (GHz): 1.654, 0.532, 0.450

27
C9H16S2
C 0.2621 1.3116 1.0662
S -1.9499 -2.1736 1.2751
H 1.3755 -1.1126 0.3765
H 0.1399 -3.3033 0.9805
H -0.1693 -1.0311 2.3949
C -0.9825 -0.7228 1.7322
H 0.6034 -2.6660 -1.3833
H 1.8060 -0.6950 -2.0247
H -0.9645 3.4146 -0.2440
C -0.1272 -2.1022 -0.7960
C -0.4164 0.0439 0.5403
H -1.2574 0.3207 -0.1044
C -0.6651 -2.9942 0.3104
H -0.4676 1.8740 1.6578
H -0.7906 2.1447 -1.4521
C 0.8296 2.2408 -0.0037
C 1.1204 -0.0607 -1.4617
H -1.6534 -0.0847 2.3080
H 1.0703 1.0213 1.7421
H 1.3940 3.0294 0.4970
H 0.3202 0.2369 -2.1431
C -0.2440 2.8855 -0.8705
S 2.0913 1.3832 -0.9879
H -1.1230 -3.8935 -0.0989
C 0.5425 -0.8281 -0.2783
H -0.9466 -1.8333 -1.4678
H 0.2021 3.5944 -1.5648

**C[C@H]1C[C@@H]2CSCC[C@@H]2CS1, C9H16S2**

Vibrational wavenumbers, cm⁻¹: 84, 114, 151, 195, 230, 252, 275, 302, 325, 340, 364, 406, 423, 452, 583, 619, 660, 692, 775, 777, 784, 866, 870, 894, 927, 944, 950, 982, 1008, 1054, 1075, 1090, 1108, 1119, 1150, 1153, 1175, 1197, 1237, 1258, 1259, 1268, 1304, 1310, 1327, 1338, 1368, 1378, 1387, 1402, 1409, 1413, 1464, 1476, 1478, 1482, 1489, 1498, 1506, 3006, 3018, 3025, 3034, 3035, 3036, 3044, 3050, 3052, 3062, 3073, 3095, 3102, 3108, 3112, 3121
Zero-point energy: 149.2 kcal/mol
Entropy at 298.15 K (vibrations below 60 cm^-1 counted as 60): 424.4 J/(mol K)
Rotational constants (GHz): 1.630, 0.559, 0.469

27
C9H16S2
H -2.2792 1.0804 -0.9497
H -0.2782 -1.2843 -3.8660
H -2.1582 -0.9759 -2.2779
H -0.5737 1.4440 -1.1567
C -1.1631 -1.2230 -1.8969
S -1.3124 1.6429 1.1123
C 0.5114 -0.3778 1.5262
C 0.4858 1.5663 3.1203
H 1.5243 0.6501 -0.9107
H 1.0713 1.6543 1.0627
H -1.1115 -2.3096 -1.8011
C -1.2864 0.9010 -0.5352
S 1.5566 -1.2178 -2.4069
C 1.5350 -0.4324 -0.7804
C -0.9946 -0.5969 -0.5082
H -1.7437 -1.0487 0.1487
C 0.3814 -0.9140 0.0973
H -0.1726 0.2937 -3.1001
H 1.4735 1.2920 3.4913
H 0.4647 -2.0037 0.1475
C -0.1207 -0.7797 -2.9139
H 2.4873 -0.6936 -0.3174
H -0.2330 -0.8678 2.1600
H 1.4981 -0.6492 1.9164
H 0.3665 2.6439 3.2207
H -0.2627 1.0781 3.7447
C 0.3342 1.1276 1.6729

**CC#CC[C@H](C(=O)O)N(C)C, C8H13NO2**

Vibrational wavenumbers, cm⁻¹: 26, 42, 66, 78, 120, 198, 208, 217, 227, 275, 288, 305, 369, 380, 409, 432, 512, 517, 636, 697, 780, 808, 885, 948, 951, 1047, 1058, 1059, 1074, 1114, 1126, 1170, 1192, 1195, 1221, 1262, 1284, 1323, 1369, 1392, 1421, 1434, 1448, 1477, 1483, 1492, 1493, 1494, 1508, 1517, 1532, 1837, 2318, 3000, 3019, 3047, 3051, 3065, 3086, 3094, 3111, 3118, 3123, 3125, 3127, 3446
Zero-point energy: 127.4 kcal/mol
Entropy at 298.15 K (vibrations below 60 cm^-1 counted as 60): 468.5 J/(mol K)
Rotational constants (GHz): 1.814, 0.639, 0.529

24
C8H13NO2
N 0.9674 0.4306 0.9721
O 0.1489 1.1821 3.3082
C -0.4275 0.0853 1.2501
H 0.9415 0.9589 2.7728
H 2.7937 -0.3577 0.3635
C -1.0167 -1.0767 -2.0691
C 1.7423 -0.6420 0.3590
O -2.0209 0.9697 2.8377
H 0.2933 -2.0689 -3.3911
C -0.8708 0.8022 2.5364
H 0.5634 2.4742 0.7339
H 0.7705 1.6010 -0.8004
H 1.4364 -0.8484 -0.6699
C -1.4636 0.3372 0.1487
H -0.4457 -0.9794 1.4958
H -1.1095 -1.3285 -4.1597
H 1.6311 -1.5509 0.9469
C 1.1182 1.6798 0.2353
C -1.2160 -0.4330 -1.0684
C -0.7696 -1.8627 -3.2747
H -2.4387 0.0832 0.5614
H -1.5021 1.4019 -0.0852
H 2.1709 1.9559 0.2252
H -1.2965 -2.8138 -3.2285